Reaction enthalpies from bond strengths, computed (gas phase, 298.15 K, bond dissociation enthalpies in kcal/mol, ±0.6 kcal/mol):

C=Cc1nc2ccc(C(C)=O)cc2[nH]1 + ClCl (chlorine) → C=CCl (vinyl chloride) + CC(=O)c1ccc2nc(Cl)[nH]c2c1; broken C-C in C=Cc1nc2ccc(C(C)=O)cc2[nH]1 122.3, Cl-Cl in ClCl (chlorine) 57.8; formed C-Cl in C=CCl (vinyl chloride) 94.6, C-Cl in CC(=O)c1ccc2nc(Cl)[nH]c2c1 98.7; ΔH 180.1 - 193.3 = -13.2 kcal/mol